Calculated isomers (isolated molecules, 298.15 K):

**C11H22O (±0.01 eV)**

| isomer | enthalpy above the lowest of these (eV) |
| --- | --- |
| CO[C@H]1[C@H](C)CCC[C@@H]1C(C)C | 0.000 |
| CO[C@H]1[C@@H](C)CCC[C@H]1C(C)C | 0.031 |
| CO[C@@H]1[C@H](C(C)C)CCC[C@H]1C | 0.042 |
| CO[C@H]1[C@H](C(C)C)CCC[C@H]1C | 0.040 |

**C14H18N2O2 (±0.012 eV)**

| isomer | enthalpy above the lowest of these (eV) |
| --- | --- |
| C#Cc1cccnc1NC(=O)C[C@H](C)C[C@@H](C)O | 0.067 |
| C#Cc1cccnc1NC(=O)C[C@H](C)C[C@H](C)O | 0.000 |

**C9H17NO2 (±0.02 eV)**

| isomer | enthalpy above the lowest of these (eV) |
| --- | --- |
| CC(C)[C@H]1CCC[C@H](C(=O)O)N1 | 0.000 |
| CC[C@H]1CCC[C@@H](OC(C)=O)N1 | 0.076 |
| CC[C@H]1CCC[C@H](C(=O)OC)N1 | 0.469 |

**C13H16O (±0.01 eV)**

| isomer | enthalpy above the lowest of these (eV) |
| --- | --- |
| CC(C)/C=C/C=C\Oc1ccccc1 | 0.000 |
| CC(C)/C=C\C=C/Oc1ccccc1 | 0.053 |
| CC(C)/C=C/C=C/Oc1ccccc1 | 0.017 |
| CC(C)/C=C\C=C\Oc1ccccc1 | 0.061 |